**Reaction energies, computed (gas phase, 298.15 K, from a machine-learned potential, ±2 kJ/mol)**

reaction: ΔH (kJ/mol), ΔG (kJ/mol)
FCSCF + OO ⇌ O=S(CF)CF + O: -178, -173
FCSCF + ClCl ⇌ FCSC(F)Cl + Cl: -110, -108